A relaxed molecule, calculated positions (Å). Atoms in no particular order

C1: at (-2.110, 1.836, 1.399)
H2: at (1.432, -2.645, -2.831)
H3: at (-1.657, -0.779, 2.034)
H4: at (-0.320, -2.412, 0.712)
C5: at (0.936, 0.532, -0.607)
C6: at (-1.248, -0.489, 1.064)
H7: at (1.720, 0.692, 0.138)
C8: at (2.144, -1.946, -2.391)
O9: at (2.514, -2.232, -0.059)
H10: at (-2.039, -0.658, 0.325)
C11: at (-0.276, 1.391, -0.270)
O12: at (-1.835, 3.228, 1.461)
C13: at (0.570, -0.961, -0.610)
H14: at (-1.036, 1.269, -1.051)
H15: at (-1.228, 3.378, 2.188)
H16: at (-0.160, -1.124, -1.410)
H17: at (-2.555, 1.488, 2.337)
H18: at (3.150, -2.340, -2.500)
H19: at (1.347, 0.826, -1.575)
C20: at (-0.889, 0.994, 1.067)
C21: at (1.813, -1.768, -0.931)
H22: at (-0.005, 2.447, -0.258)
C23: at (-0.040, -1.358, 0.728)
H24: at (-0.138, 1.158, 1.852)
H25: at (-2.858, 1.720, 0.614)
H26: at (2.045, -1.004, -2.929)
H27: at (0.722, -1.250, 1.501)

Bonds of each atom but hydrogen, with their lengths:
C1: O12 1.420, H17 1.095, C20 1.520, H25 1.090
C5: H7 1.093, C11 1.523, C13 1.537, H19 1.092
C6: H3 1.092, H10 1.096, C20 1.526, C23 1.526
C8: H2 1.090, H18 1.086, C21 1.508, H26 1.089
O9: C21 1.211
C11: C5 1.523, H14 1.097, C20 1.523, H22 1.090
O12: C1 1.420, H15 0.959
C13: C5 1.537, H16 1.095, C21 1.516, C23 1.523
C20: C1 1.520, C6 1.526, C11 1.523, H24 1.099
C21: C8 1.508, O9 1.211, C13 1.516
C23: H4 1.091, C6 1.526, C13 1.523, H27 1.091

Double bond: O9=C21

SMILES: CC(=O)[C@@H]1CC[C@@H](CO)CC1

Atoms in the order of the SMILES: C8, C21, O9, C13, C5, C11, C20, C1, O12, C6, C23